A molecule relaxed and distorted: calculated positions (bohr); atoms in the order of the SMILES, hydrogens last

# CO[C@H]1C=C[C@H](C(C)=O)C=C1

0.0427 hartree higher:
atom	x (bohr)	y (bohr)	z (bohr)
C1	-5.114	-1.852	-2.503
O2	-3.215	-3.564	-2.266
C3	-0.778	-2.427	-1.168
C4	0.148	-0.114	-2.701
C5	0.845	1.950	-1.547
C6	0.497	2.342	1.232
C7	3.090	2.743	2.349
C8	5.297	0.943	1.860
O9	3.357	4.486	3.929
C10	-0.780	0.353	2.536
C11	-1.368	-1.923	1.483
H12	-6.704	-2.850	-3.516
H13	-5.836	-1.268	-0.524
H14	-4.804	-0.084	-3.526
H15	0.548	-4.040	-1.384
H16	0.309	-0.390	-4.675
H17	1.289	3.531	-2.691
H18	-0.574	3.961	1.693
H19	5.999	1.467	-0.215
H20	4.392	-1.007	1.536
H21	6.862	1.104	3.256
H22	-1.138	0.603	4.548
H23	-2.299	-3.478	2.519

Relaxed:
atom	x (bohr)	y (bohr)	z (bohr)
C1	-5.164	-1.879	-2.488
O2	-3.073	-3.547	-2.426
C3	-0.886	-2.508	-1.243
C4	0.092	-0.257	-2.660
C5	0.713	1.924	-1.564
C6	0.527	2.386	1.222
C7	3.134	2.787	2.433
C8	5.183	0.941	1.741
O9	3.478	4.504	3.902
C10	-0.757	0.254	2.588
C11	-1.362	-1.932	1.492
H12	-6.673	-2.885	-3.447
H13	-5.786	-1.367	-0.588
H14	-4.728	-0.150	-3.527
H15	0.489	-4.043	-1.382
H16	0.263	-0.486	-4.688
H17	1.416	3.471	-2.710
H18	-0.495	4.142	1.585
H19	5.912	1.421	-0.126
H20	4.440	-0.975	1.633
H21	6.704	1.054	3.114
H22	-1.148	0.553	4.575
H23	-2.278	-3.409	2.572